Proton affinity by substituent, calculated (isolated molecules, 298.15 K, machine-learned potential, ±0.5 kcal/mol)

substituent  molecule                product                     proton affinity (kcal/mol)
carboxy      CN(C)c1ccnc(C(=O)O)n1   CN(C)c1cc[nH+]c(C(=O)O)n1   230.9
mercapto     CN(C)c1ccnc(S)n1        CN(C)c1cc[nH+]c(S)n1        232.3
H            CN(C)c1ccncn1           CN(C)c1cc[nH+]cn1           233.8
methylthio   CSc1nccc(N(C)C)n1       CSc1nc(N(C)C)cc[nH+]1       236.4
carbamoyl    CN(C)c1ccnc(C(N)=O)n1   CN(C)c1cc[nH+]c(C(N)=O)n1   236.8
acetyl       CC(=O)c1nccc(N(C)C)n1   CC(=O)c1nc(N(C)C)cc[nH+]1   236.9
ethyl        CCc1nccc(N(C)C)n1       CCc1nc(N(C)C)cc[nH+]1       238.3
acetamido    CC(=O)Nc1nccc(N(C)C)n1  CC(=O)Nc1nc(N(C)C)cc[nH+]1  242.7